# Electron affinities of radicals, computed (isolated molecules, 298.15 K, ±3 kJ/mol)

radical: anion, electron affinity (kJ/mol)
BrC1=C[N]c2cc(Cc3ccccc3)ccc21: Brc1c[n-]c2cc(Cc3ccccc3)ccc12, 264